**Conformers of C/N=C(\C[N+](=O)[O-])c1ccco1 (calculated, isolated molecules, atoms numbered as in the SMILES, hydrogens last, machine-learned potential, ±0.1 kcal/mol)**

conformer  shape                                                  relative energy (kcal/mol)
1          N2-C3-C4-N5 -102°; C3-C4-N5-O6 35°; N2-C3-C8-C9 2°     0.00
2          N2-C3-C4-N5 102°; C3-C4-N5-O6 116°; N2-C3-C8-C9 -177°  0.66